Calculated conformers (gas phase, atoms numbered as in the SMILES, hydrogens last, from a machine-learned potential, ±0.1 kcal/mol):

**CS(=O)(=O)c1cccc(C(=O)CC(F)(F)F)c1**

conformer  shape                                                                           relative energy (kcal/mol)
1          C1-S2-C5-C6 90°; C8-C9-C10-O11 1°; C9-C10-C12-C13 87°; C10-C12-C13-F14 -64°     0.00
2          C1-S2-C5-C6 84°; C8-C9-C10-O11 -2°; C9-C10-C12-C13 179°; C10-C12-C13-F14 61°    0.46
3          C1-S2-C5-C6 -84°; C8-C9-C10-O11 10°; C9-C10-C12-C13 82°; C10-C12-C13-F14 -65°   0.85
4          C1-S2-C5-C6 98°; C8-C9-C10-O11 -174°; C9-C10-C12-C13 -91°; C10-C12-C13-F14 63°  1.02

**CS(=O)(=O)c1cccc(C(=O)CCO)c1**

conformer  shape                                                                                                                                    relative energy (kcal/mol)
1          C1-S2-C5-C6 -86°; C8-C9-C10-O11 5°; C9-C10-C12-C13 177°; C10-C12-C13-O14 64°; C12-C13-O14-H26 -68°; hydrogen bond O14-H···O11 2.18 Å     0.00
2          C1-S2-C5-C6 98°; C8-C9-C10-O11 -177°; C9-C10-C12-C13 -177°; C10-C12-C13-O14 -64°; C12-C13-O14-H26 68°; hydrogen bond O14-H···O11 2.17 Å  0.81
3          C1-S2-C5-C6 100°; C8-C9-C10-O11 -14°; C9-C10-C12-C13 104°; C10-C12-C13-O14 -66°; C12-C13-O14-H26 175°                                    2.33
4          C1-S2-C5-C6 -92°; C8-C9-C10-O11 0°; C9-C10-C12-C13 179°; C10-C12-C13-O14 178°; C12-C13-O14-H26 179°                                      2.47
5          C1-S2-C5-C6 101°; C8-C9-C10-O11 -174°; C9-C10-C12-C13 180°; C10-C12-C13-O14 -179°; C12-C13-O14-H26 180°                                  2.95

**CS(=O)(=O)c1cccc(C(=O)CO)c1**

conformer  shape                                                                                                              relative energy (kcal/mol)
1          C1-S2-C5-C6 90°; C8-C9-C10-O11 -2°; C9-C10-C12-O13 180°; C10-C12-O13-H23 1°; hydrogen bond O13-H···O11 2.00 Å      0.00
2          C1-S2-C5-C6 85°; C8-C9-C10-O11 -2°; C9-C10-C12-O13 -179°; C10-C12-O13-H23 0°; hydrogen bond O13-H···O11 2.00 Å     0.01
3          C1-S2-C5-C6 98°; C8-C9-C10-O11 -177°; C9-C10-C12-O13 -180°; C10-C12-O13-H23 -1°; hydrogen bond O13-H···O11 2.00 Å  0.56
4          C1-S2-C5-C6 96°; C8-C9-C10-O11 1°; C9-C10-C12-O13 59°; C10-C12-O13-H23 73°                                         3.96

**CS(=O)(=O)c1cccc(C(=O)CS)c1**

conformer  shape                                                                          relative energy (kcal/mol)
1          C1-S2-C5-C6 89°; C8-C9-C10-O11 -5°; C9-C10-C12-S13 79°; C10-C12-S13-H23 60°    0.00
2          C1-S2-C5-C6 85°; C8-C9-C10-O11 1°; C9-C10-C12-S13 -77°; C10-C12-S13-H23 -61°   0.73
3          C1-S2-C5-C6 -88°; C8-C9-C10-O11 1°; C9-C10-C12-S13 -178°; C10-C12-S13-H23 -4°  0.88
4          C1-S2-C5-C6 98°; C8-C9-C10-O11 -179°; C9-C10-C12-S13 76°; C10-C12-S13-H23 59°  1.10
5          C1-S2-C5-C6 92°; C8-C9-C10-O11 2°; C9-C10-C12-S13 74°; C10-C12-S13-H23 -175°   2.00

**CSCC(=O)c1cccc(-c2ccccc2)c1**

conformer  shape                                                                     relative energy (kcal/mol)
1          C1-S2-C3-C4 -66°; S2-C3-C4-O5 98°; C3-C4-C6-C7 -174°; C9-C10-C11-C12 40°  0.00
2          C1-S2-C3-C4 65°; S2-C3-C4-O5 -98°; C3-C4-C6-C7 1°; C9-C10-C11-C12 143°    0.30
3          C1-S2-C3-C4 -64°; S2-C3-C4-O5 99°; C3-C4-C6-C7 5°; C9-C10-C11-C12 -141°   0.32
4          C1-S2-C3-C4 67°; S2-C3-C4-O5 -97°; C3-C4-C6-C7 175°; C9-C10-C11-C12 39°   0.36

**CSCC(=O)c1cccc(Cl)c1**

conformer  shape                                                  relative energy (kcal/mol)
1          C1-S2-C3-C4 67°; S2-C3-C4-O5 -97°; C3-C4-C6-C7 -3°     0.00
2          C1-S2-C3-C4 -66°; S2-C3-C4-O5 98°; C3-C4-C6-C7 -176°   0.02
3          C1-S2-C3-C4 68°; S2-C3-C4-O5 -5°; C3-C4-C6-C7 -177°    2.10
4          C1-S2-C3-C4 -174°; S2-C3-C4-O5 107°; C3-C4-C6-C7 180°  2.52